Bond strengths of NCc1cnc(F)nc1, calculated (isolated molecules, 298.15 K, ±0.5 kcal/mol)

bond  radicals formed                           bond dissociation enthalpy (kcal/mol)
C-N   [NH2] (amino radical) + [CH2]c1cnc(F)nc1  74.5
C-H   N[CH]c1cnc(F)nc1 + [H] (hydrogen atom)    81.2
C-C   [CH2]N + Fc1nc[c]cn1                      98.8
N-H   [NH]Cc1cnc(F)nc1 + [H] (hydrogen atom)    100.6
C-H   NCc1[c]nc(F)nc1 + [H] (hydrogen atom)     107.6
C-F   NCc1cn[c]nc1 + [F] (fluorine atom)        129.5